## Conformers, computed (isolated molecules, atoms numbered as in the SMILES, hydrogens last, ±0.4 kJ/mol)

### O/N=C/[C@]12CCC[C@H]1CCNC2

| conformer | shape | energy above the lowest (kJ/mol) |
| --- | --- | --- |
| 1 | H13-O1-N2-C3 180°; N2-C3-C4-C5 -2°; C3 on C4 equatorial; C5 on C4 axial; C7 on C8 equatorial | 0.0 |
| 2 | H13-O1-N2-C3 179°; N2-C3-C4-C5 124°; C3 on C4 equatorial; C5 on C4 axial; C7 on C8 equatorial | 2.9 |
| 3 | H13-O1-N2-C3 -180°; N2-C3-C4-C5 -126°; C3 on C4 equatorial; C5 on C4 axial; C7 on C8 equatorial | 4.4 |
| 4 | H13-O1-N2-C3 -180°; N2-C3-C4-C5 -119° | 13.9 |
| 5 | H13-O1-N2-C3 179°; N2-C3-C4-C5 122° | 15.5 |

### O/N=C/[C@]12CCC[C@@H]1CCNC2

| conformer | shape | energy above the lowest (kJ/mol) |
| --- | --- | --- |
| 1 | H13-O1-N2-C3 179°; N2-C3-C4-C5 7°; C3 on C4 axial; C5 on C4 equatorial; C7 on C8 equatorial | 0.0 |
| 2 | H13-O1-N2-C3 180°; N2-C3-C4-C5 114°; C3 on C4 axial; C5 on C4 equatorial; C7 on C8 equatorial | 6.9 |